Bond strengths, computed (gas phase, 298.15 K, some bonds left out, from a machine-learned potential, ±0.02 eV):

**CC1(F)CCNC1**

{"bond": "C-H", "radicals_formed": "CC1(F)[CH]NCC1 + [H]", "bond_dissociation_enthalpy_ev": 3.849}
{"bond": "C-H", "radicals_formed": "CC1(F)C[CH]NC1 + [H]", "bond_dissociation_enthalpy_ev": 3.978}
{"bond": "N-H", "radicals_formed": "CC1(F)CC[N]C1 + [H]", "bond_dissociation_enthalpy_ev": 3.987}
{"bond": "C-C", "radicals_formed": "[CH3] + F[C]1CCNC1", "bond_dissociation_enthalpy_ev": 4.035}
{"bond": "C-H", "radicals_formed": "CC1(F)[CH]CNC1 + [H]", "bond_dissociation_enthalpy_ev": 4.319}
{"bond": "C-H", "radicals_formed": "[CH2]C1(F)CCNC1 + [H]", "bond_dissociation_enthalpy_ev": 4.407}
{"bond": "C-F", "radicals_formed": "C[C]1CCNC1 + [F]", "bond_dissociation_enthalpy_ev": 4.979}

**CC1(N)CC(NN)N1**

{"bond": "N-N", "radicals_formed": "CC1(N)CC([NH])N1 + [NH2]", "bond_dissociation_enthalpy_ev": 2.861}
{"bond": "C-N", "radicals_formed": "CC1(N)C[CH]N1 + [NH]N", "bond_dissociation_enthalpy_ev": 3.031}
{"bond": "N-H", "radicals_formed": "CC1(N)CC([N]N)N1 + [H]", "bond_dissociation_enthalpy_ev": 3.487}
{"bond": "N-H", "radicals_formed": "CC1(N)CC(N[NH])N1 + [H]", "bond_dissociation_enthalpy_ev": 3.573}
{"bond": "C-C", "radicals_formed": "[CH3] + NNC1C[C](N)N1", "bond_dissociation_enthalpy_ev": 3.762}
{"bond": "C-N", "radicals_formed": "C[C]1CC(NN)N1 + [NH2]", "bond_dissociation_enthalpy_ev": 3.771}
{"bond": "C-H", "radicals_formed": "CC1(N)C[C](NN)N1 + [H]", "bond_dissociation_enthalpy_ev": 4.126}
{"bond": "N-H", "radicals_formed": "CC1(N)CC(NN)[N]1 + [H]", "bond_dissociation_enthalpy_ev": 4.205}
{"bond": "N-H", "radicals_formed": "CC1([NH])CC(NN)N1 + [H]", "bond_dissociation_enthalpy_ev": 4.410}
{"bond": "C-H", "radicals_formed": "[CH2]C1(N)CC(NN)N1 + [H]", "bond_dissociation_enthalpy_ev": 4.415}
{"bond": "C-H", "radicals_formed": "CC1(N)[CH]C(NN)N1 + [H]", "bond_dissociation_enthalpy_ev": 4.479}

**CC1(N)SCCC1Cl**

{"bond": "C-N", "radicals_formed": "C[C]1SCCC1Cl + [NH2]", "bond_dissociation_enthalpy_ev": 3.287}
{"bond": "C-C", "radicals_formed": "[CH3] + N[C]1SCCC1Cl", "bond_dissociation_enthalpy_ev": 3.337}
{"bond": "C-Cl", "radicals_formed": "CC1(N)[CH]CCS1 + [Cl]", "bond_dissociation_enthalpy_ev": 3.623}
{"bond": "C-H", "radicals_formed": "CC1(N)S[CH]CC1Cl + [H]", "bond_dissociation_enthalpy_ev": 3.965}
{"bond": "C-H", "radicals_formed": "CC1(N)SCC[C]1Cl + [H]", "bond_dissociation_enthalpy_ev": 4.175}
{"bond": "C-H", "radicals_formed": "CC1(N)SC[CH]C1Cl + [H]", "bond_dissociation_enthalpy_ev": 4.212}
{"bond": "N-H", "radicals_formed": "CC1([NH])SCCC1Cl + [H]", "bond_dissociation_enthalpy_ev": 4.282}
{"bond": "C-H", "radicals_formed": "[CH2]C1(N)SCCC1Cl + [H]", "bond_dissociation_enthalpy_ev": 4.398}

**CC1(NN)OC1NN**

{"bond": "N-N", "radicals_formed": "CC1(NN)OC1[NH] + [NH2]", "bond_dissociation_enthalpy_ev": 2.741}
{"bond": "N-N", "radicals_formed": "CC1([NH])OC1NN + [NH2]", "bond_dissociation_enthalpy_ev": 2.762}
{"bond": "C-N", "radicals_formed": "C[C]1OC1NN + [NH]N", "bond_dissociation_enthalpy_ev": 3.186}
{"bond": "C-N", "radicals_formed": "CC1(NN)[CH]O1 + [NH]N", "bond_dissociation_enthalpy_ev": 3.274}
{"bond": "N-H", "radicals_formed": "CC1([N]N)OC1NN + [H]", "bond_dissociation_enthalpy_ev": 3.375}
{"bond": "N-H", "radicals_formed": "CC1(NN)OC1[N]N + [H]", "bond_dissociation_enthalpy_ev": 3.447}
{"bond": "N-H", "radicals_formed": "CC1(N[NH])OC1NN + [H]", "bond_dissociation_enthalpy_ev": 3.634}
{"bond": "N-H", "radicals_formed": "CC1(NN)OC1N[NH] + [H]", "bond_dissociation_enthalpy_ev": 3.658}
{"bond": "C-C", "radicals_formed": "[CH3] + NN[C]1OC1NN", "bond_dissociation_enthalpy_ev": 3.972}
{"bond": "C-H", "radicals_formed": "CC1(NN)O[C]1NN + [H]", "bond_dissociation_enthalpy_ev": 4.336}
{"bond": "C-H", "radicals_formed": "[CH2]C1(NN)OC1NN + [H]", "bond_dissociation_enthalpy_ev": 4.339}

**CC1(NO)CCS1**

{"bond": "N-O", "radicals_formed": "CC1([NH])CCS1 + [OH]", "bond_dissociation_enthalpy_ev": 2.732}
{"bond": "C-N", "radicals_formed": "C[C]1CCS1 + [NH]O", "bond_dissociation_enthalpy_ev": 2.977}
{"bond": "O-H", "radicals_formed": "CC1(N[O])CCS1 + [H]", "bond_dissociation_enthalpy_ev": 3.335}
{"bond": "N-H", "radicals_formed": "CC1([N]O)CCS1 + [H]", "bond_dissociation_enthalpy_ev": 3.606}
{"bond": "C-C", "radicals_formed": "[CH3] + ON[C]1CCS1", "bond_dissociation_enthalpy_ev": 3.690}
{"bond": "C-H", "radicals_formed": "CC1(NO)C[CH]S1 + [H]", "bond_dissociation_enthalpy_ev": 4.088}
{"bond": "C-H", "radicals_formed": "CC1(NO)[CH]CS1 + [H]", "bond_dissociation_enthalpy_ev": 4.359}
{"bond": "C-H", "radicals_formed": "[CH2]C1(NO)CCS1 + [H]", "bond_dissociation_enthalpy_ev": 4.363}

**CC1(NO)CS1**

{"bond": "C-N", "radicals_formed": "C[C]1CS1 + [NH]O", "bond_dissociation_enthalpy_ev": 3.213}
{"bond": "O-H", "radicals_formed": "CC1(N[O])CS1 + [H]", "bond_dissociation_enthalpy_ev": 3.346}
{"bond": "N-H", "radicals_formed": "CC1([N]O)CS1 + [H]", "bond_dissociation_enthalpy_ev": 3.556}
{"bond": "C-C", "radicals_formed": "[CH3] + ON[C]1CS1", "bond_dissociation_enthalpy_ev": 4.037}
{"bond": "C-H", "radicals_formed": "CC1(NO)[CH]S1 + [H]", "bond_dissociation_enthalpy_ev": 4.307}